## Isomers (calculated, isolated molecules, 298.15 K)

### C9H16O2 (±0.02 eV)

isomer: enthalpy above the lowest of these (eV)
CC(=O)C[C@@H]1CC[C@@H](O)CC1: 0.000
CC(C)(C)[C@H]1CC[C@H](O)C1=O: 0.112
CC(=O)OC(C)(C)CC1CC1: 0.561
O=C(CCCO)CC1CCC1: 1.196

### C3H7F2NO2Si (±0.018 eV)

NC(=O)CO[SiH2]C(F)F: 0.000
O=C(O)[C@H](N[SiH3])C(F)F: 0.274
O=C(O)[C@H]([SiH3])NC(F)F: 0.727

### C17H27N4OP (±0.04 eV)

CNC[C@](C)(CO)c1cc2cc([C@H](CN)P(C)C)ccc2nn1: 0.000
C#CCC(C)(C)NNc1nc(/C=N\O)cc(C(C)C)c1P(C)C: 2.762

### C12H15NO (±0.01 eV)

CC(=O)NC/C=C/c1cccc(C)c1: 0.000
CC(=O)NC/C=C\c1cccc(C)c1: 0.040

### C6H14BrNOSi (±0.02 eV)

C[Si](C)(C)[C@H](Br)CC(N)=O: 0.000
C[Si](C)(C)CC(=O)NCBr: 0.084
C[Si](C)(C)CNC(=O)CBr: 0.379

### C10H12O3 (±0.01 eV)

C=CO[C@H](/C=C\C#CC)C(=O)OC: 0.000
C=CO[C@H](/C=C/C#CC)C(=O)OC: 0.010

### C6H11BO2 (±0.018 eV)

C/C(=C/B(O)O)C1CC1: 0.000
C=CC[C@H]1C[C@@H]1B(O)O: 0.100
CC[C@H]1[C@H]2[C@@H](B(O)O)[C@@H]12: 1.027
CC(=O)OBCC1CC1: 1.560

### C6H10N2O2 (±0.009 eV)

CN(C)/C=C/C=C/[N+](=O)[O-]: 0.000
CN(C)/C=C/C=C\[N+](=O)[O-]: 0.040
CN(C)/C=C\C=C\[N+](=O)[O-]: 0.187
CN(C)/C=C\C=C/[N+](=O)[O-]: 0.313